# Computed tautomers (gas phase, 298.15 K, ±0.016 to 0.04 eV)

| tautomer A | tautomer B | ΔH (A to B) (eV) | ΔG (A to B) (eV) |
| --- | --- | --- | --- |
| CN(C)CC(=O)c1cccc(CO)c1 | CN(C)C=C(O)c1cccc(CO)c1 | 0.233 | 0.228 |
| CC(=O)NCOC(C)=S | C=C(O)NCOC(=C)S | 1.735 | 1.763 |
| CC(=O)NCOC(C)=S | C=C(O)NCOC(C)=S | 1.147 | 1.183 |
| CC(=O)NCOC(C)=S | C=C(S)OCNC(C)=O | 0.705 | 0.719 |
| CC(=O)NCOC(C)=S | CC(=S)OCN=C(C)O | 0.671 | 0.696 |
| COC(=O)CC=[N+]=[N-] | COC(O)=CC=[N+]=[N-] | 0.887 | 0.888 |
| CC(=O)NC(F)(F)C[Si](C)(C)c1cccc(NO)c1 | C=C(O)NC(F)(F)C[Si](C)(C)c1cccc(NO)c1 | 1.084 | 1.070 |
| CC(=O)NC(F)(F)C[Si](C)(C)c1cccc(NO)c1 | CC(O)=NC(F)(F)C[Si](C)(C)c1cccc(NO)c1 | 0.498 | 0.485 |